Weakest bonds (computed, gas phase, 298.15 K, from a machine-learned potential, ±0.5 kcal/mol)

molecule: weakest bond, bond dissociation enthalpy (kcal/mol)
- CSC1CCCC1O[N+](=O)[O-]: N-O, 42.0
- O=C(OO)C1CCCC(CO)C1: O-O, 46.1